# Computed hydrogenation of the C=C bond with [H][H] by substituent (gas phase, 298.15 K, machine-learned potential, ±4 kJ/mol)

substituent: molecule | product | reaction enthalpy (kJ/mol)
4-aminophenyl: C=CC(OC(=O)Cc1ccc(N)cc1)C(N)=O | CCC(OC(=O)Cc1ccc(N)cc1)C(N)=O | -134
methylsulfonyl: C=CC(OC(=O)CS(C)(=O)=O)C(N)=O | CCC(OC(=O)CS(C)(=O)=O)C(N)=O | -126
H: C=CC(OC(C)=O)C(N)=O | CCC(OC(C)=O)C(N)=O | -137
methylthio: C=CC(OC(=O)CSC)C(N)=O | CCC(OC(=O)CSC)C(N)=O | -129
cyclopropyl: C=CC(OC(=O)CC1CC1)C(N)=O | CCC(OC(=O)CC1CC1)C(N)=O | -137
mercapto: C=CC(OC(=O)CS)C(N)=O | CCC(OC(=O)CS)C(N)=O | -133
methoxycarbonyl: C=CC(OC(=O)CC(=O)OC)C(N)=O | CCC(OC(=O)CC(=O)OC)C(N)=O | -135
4-chlorophenyl: C=CC(OC(=O)Cc1ccc(Cl)cc1)C(N)=O | CCC(OC(=O)Cc1ccc(Cl)cc1)C(N)=O | -135